## Calculated conformers (isolated molecules, atoms numbered as in the SMILES, hydrogens last, machine-learned potential, ±0.1 kcal/mol)

### O=C(O)Cc1cccnc1C(F)F

conformer: shape | relative energy (kcal/mol)
1: O1-C2-O3-H14 0°; O1-C2-C4-C5 -16°; C2-C4-C5-C6 86°; N9-C10-C11-F12 -128° | 0.00
2: O1-C2-O3-H14 -1°; O1-C2-C4-C5 80°; C2-C4-C5-C6 -55°; N9-C10-C11-F12 -121° | 0.94
3: O1-C2-O3-H14 1°; O1-C2-C4-C5 4°; C2-C4-C5-C6 119°; N9-C10-C11-F12 155° | 2.30
4: O1-C2-O3-H14 179°; O1-C2-C4-C5 -100°; C2-C4-C5-C6 71°; N9-C10-C11-F12 -123° | 2.41

### OB(O)[C@H]1OCC[C@H]2[C@H]1c1nncnc1[C@H]2O

1: H18-O1-B2-O3 3°; O1-B2-O3-H19 178°; O1-B2-C4-O5 -149°; C15-C16-O17-H29 -63°; B2 on C4 axial; C16 on C8 equatorial; C10 on C9 equatorial | 0.00
2: H18-O1-B2-O3 -179°; O1-B2-O3-H19 -2°; O1-B2-C4-O5 172°; C15-C16-O17-H29 58°; B2 on C4 axial; C16 on C8 equatorial; C10 on C9 equatorial; hydrogen bond O1-H···N11 2.05 Å | 1.39
3: H18-O1-B2-O3 -1°; O1-B2-O3-H19 5°; O1-B2-C4-O5 37°; C15-C16-O17-H29 -63°; B2 on C4 axial; C16 on C8 equatorial; C10 on C9 equatorial | 5.64
4: H18-O1-B2-O3 1°; O1-B2-O3-H19 -2°; O1-B2-C4-O5 -72°; C15-C16-O17-H29 -64° | 7.35